Reaction energies (calculated, gas phase, 298.15 K, from a machine-learned potential, ±0.7 kcal/mol)

reaction: type | heat of reaction (kcal/mol) | Gibbs energy of reaction (kcal/mol)
CC(C)(C)C(C)(C)CBr + chlorine (ClCl) → CC(C)(C)C(C)(C)C(Cl)Br + hydrogen chloride (Cl): chlorination of a saturated carbon | -22.5 | -21.4
CC(C)(C)C(C)(C)CBr + hydrogen chloride (Cl) → CC(C)(C)C(C)(C)CCl + hydrogen bromide (Br): exchange of bromine for chlorine | 2.2 | 2.1
CC(C)(C)C(C)(C)CBr + methane (C) → neopentane (CC(C)(C)C) + CC(C)CBr: exchange of groups with methane | -1.8 | -4.0
CC(C)(C)C(C)(C)CBr + methane (C) → ethane (CC) + CC(C)C(C)(C)CBr: exchange of groups with methane | 1.5 | -0.6
CC(C)(C)C(C)(C)CC1CC1 + hydrogen ([H][H]) → CCCCC(C)(C)C(C)(C)C: opening of the three-membered ring with hydrogen | -35.8 | -28.4
CC(C)(C)C(C)(C)CC1CC1 + methane (C) → CC(C)(C)C(C)(C)C + methylcyclopropane (CC1CC1): exchange of groups with methane | 1.2 | -0.1
CC(C)(C)C(C)(C)CC1CC1 + methane (C) → CC(C)C(C)(C)C + ethylcyclopropane (CCC1CC1): exchange of groups with methane | 1.0 | -2.7
CC(C)(C)C(C)(C)CC1CC1 + chlorine (ClCl) → CC(C)(C)C(C)(C)CC1(Cl)CC1 + hydrogen chloride (Cl): chlorination of a saturated carbon | -28.7 | -27.7
CC(C)(C)C(C)(C)CCO + chlorine (ClCl) → CC(C)(C)C(C)(C)C(Cl)CO + hydrogen chloride (Cl): chlorination of a saturated carbon | -29.6 | -28.0
CC(C)(C)C(C)(C)CCO + methane (C) → ethane (CC) + CC(C)C(C)(C)CCO: exchange of groups with methane | 1.9 | -0.2
CC(C)(C)C(C)(C)CCO → CC(C)(C)C(C)(C)CC=O + hydrogen ([H][H]): loss of hydrogen from the alcohol | 15.9 | 6.9
CC(C)(C)C(C)(C)CCO → C=CC(C)(C)C(C)(C)C + water (O): loss of water | 6.4 | -5.2
CC(C)(C)C(C)(C)CCc1ccccc1 + chlorine (ClCl) → CC(C)(C)C(C)(C)CCc1cccc(Cl)c1 + hydrogen chloride (Cl): chlorination of the aromatic ring | -29.8 | -29.0
CC(C)(C)C(C)(C)CCc1ccccc1 + methane (C) → CC(C)(C)C(C)(C)C + ethylbenzene (CCc1ccccc1): exchange of groups with methane | 1.3 | -0.6
CC(C)(C)C(C)(C)CCc1ccccc1 + methane (C) → CC(C)C(C)(C)C + CCCc1ccccc1: exchange of groups with methane | 1.1 | -3.2
CC(C)(C)C(C)(C)CCc1ccccc1 + chlorine (ClCl) → CC(C)(CCl)C(C)(C)CCc1ccccc1 + hydrogen chloride (Cl): chlorination of a saturated carbon | -27.8 | -27.1